Conformers (computed, isolated molecules, atoms numbered as in the SMILES, hydrogens last, from a machine-learned potential, ±0.1 kcal/mol):

**C/C=N/OC(=O)CO**

conformer: shape, ΔE (kcal/mol)
- 1: C2-N3-O4-C5 -179°; N3-O4-C5-O6 -180°; O4-C5-C7-O8 179°; C5-C7-O8-H15 1°; hydrogen bond O8-H···O6 2.04 Å, 0.00
- 2: C2-N3-O4-C5 -178°; N3-O4-C5-O6 1°; O4-C5-C7-O8 -179°; C5-C7-O8-H15 -1°; hydrogen bond O8-H···O6 2.08 Å, 0.74
- 3: C2-N3-O4-C5 174°; N3-O4-C5-O6 -174°; O4-C5-C7-O8 57°; C5-C7-O8-H15 -68°; hydrogen bond O8-H···N3 2.08 Å, 2.91
- 4: C2-N3-O4-C5 170°; N3-O4-C5-O6 -2°; O4-C5-C7-O8 19°; C5-C7-O8-H15 -48°, 4.02

**C/C=N\OC(=O)CO**

- 1: C2-N3-O4-C5 -178°; N3-O4-C5-O6 -180°; O4-C5-C7-O8 180°; C5-C7-O8-H15 0°; hydrogen bond O8-H···O6 2.04 Å, 0.00
- 2: C2-N3-O4-C5 -180°; N3-O4-C5-O6 0°; O4-C5-C7-O8 -179°; C5-C7-O8-H15 -1°; hydrogen bond O8-H···O6 2.08 Å, 1.10
- 3: C2-N3-O4-C5 -178°; N3-O4-C5-O6 1°; O4-C5-C7-O8 -179°; C5-C7-O8-H15 -1°; hydrogen bond O8-H···O6 2.08 Å, 1.24
- 4: C2-N3-O4-C5 -174°; N3-O4-C5-O6 174°; O4-C5-C7-O8 -58°; C5-C7-O8-H15 68°; hydrogen bond O8-H···N3 2.08 Å, 2.69

**C/C=N\OC(=O)COC**

- 1: C2-N3-O4-C5 -178°; N3-O4-C5-O6 -180°; O4-C5-C7-O8 177°; C5-C7-O8-C9 76°, 0.00
- 2: C2-N3-O4-C5 177°; N3-O4-C5-O6 -2°; O4-C5-C7-O8 174°; C5-C7-O8-C9 75°, 0.77
- 3: C2-N3-O4-C5 177°; N3-O4-C5-O6 -1°; O4-C5-C7-O8 178°; C5-C7-O8-C9 74°, 0.94
- 4: C2-N3-O4-C5 -175°; N3-O4-C5-O6 4°; O4-C5-C7-O8 -177°; C5-C7-O8-C9 73°, 1.00
- 5: C2-N3-O4-C5 -174°; N3-O4-C5-O6 2°; O4-C5-C7-O8 22°; C5-C7-O8-C9 72°, 1.26

**C/C=N/OC(=O)C[Si](C)(C)C**

- 1: C2-N3-O4-C5 170°; N3-O4-C5-O6 -6°; O4-C5-C7-Si8 -97°; C5-C7-Si8-C9 55°, 0.00
- 2: C2-N3-O4-C5 179°; N3-O4-C5-O6 -3°; O4-C5-C7-Si8 -94°; C5-C7-Si8-C9 -63°, 0.02
- 3: C2-N3-O4-C5 179°; N3-O4-C5-O6 179°; O4-C5-C7-Si8 -92°; C5-C7-Si8-C9 180°, 0.06
- 4: C2-N3-O4-C5 178°; N3-O4-C5-O6 175°; O4-C5-C7-Si8 80°; C5-C7-Si8-C9 -126°, 0.43